Relaxed molecules, computed positions (Å). Atoms in the order of the SMILES, hydrogens last

CC(=O)CC(=O)C(=O)c1ccncc1

{"atoms": ["C", "C", "O", "C", "C", "O", "C", "O", "C", "C", "C", "N", "C", "C", "H", "H", "H", "H", "H", "H", "H", "H", "H"],
 "positions": [[-2.672, -0.373, -2.866], [-1.456, -0.103, -2.029], [-1.361, 0.859, -1.297], [-0.317, -1.101, -2.123], [0.729, -0.759, -1.095], [1.874, -0.486, -1.362], [0.263, -0.867, 0.36], [-0.518, -1.756, 0.628], [0.819, 0.05, 1.387], [0.665, -0.281, 2.731], [1.158, 0.592, 3.689], [1.763, 1.748, 3.396], [1.892, 2.057, 2.105], [1.447, 1.249, 1.065], [-2.386, -0.572, -3.898], [-3.351, 0.471, -2.818], [-3.168, -1.267, -2.488], [-0.702, -2.106, -1.945], [0.126, -1.068, -3.117], [0.172, -1.201, 3.008], [1.062, 0.36, 4.741], [2.378, 3.0, 1.889], [1.582, 1.556, 0.04]]}

C=CCc1cc(C(C)C)n[nH]1

{"atoms": ["C", "C", "C", "C", "C", "C", "C", "C", "C", "N", "N", "H", "H", "H", "H", "H", "H", "H", "H", "H", "H", "H", "H", "H", "H"],
 "positions": [[-2.671, -1.113, -3.54], [-1.607, -0.443, -3.1], [-0.481, -1.071, -2.331], [-0.383, -0.53, -0.94], [0.691, -0.175, -0.155], [0.132, 0.234, 1.08], [0.834, 0.736, 2.302], [1.485, 2.093, 2.038], [1.869, -0.272, 2.795], [-1.194, 0.145, 1.054], [-1.48, -0.322, -0.179], [-2.767, -2.179, -3.378], [-3.463, -0.618, -4.082], [-1.535, 0.625, -3.272], [0.468, -0.882, -2.834], [-0.622, -2.153, -2.303], [1.73, -0.212, -0.435], [0.066, 0.859, 3.067], [2.243, 2.008, 1.257], [0.745, 2.823, 1.711], [1.969, 2.469, 2.938], [1.41, -1.236, 3.005], [2.646, -0.424, 2.044], [2.35, 0.086, 3.705], [-2.437, -0.448, -0.452]]}